# Proton affinities (calculated, isolated molecules, 298.15 K, from a machine-learned potential, ±2 kJ/mol)

## C=CCC(=O)N=CC(N)=O

ion formed: atom, proton affinity (kJ/mol)
C=CCC(=O)[NH+]=CC(N)=O: N, 879.4
C=CCC(=[OH+])N=CC(N)=O: O, 878.7
C=CCC(=O)N=CC(N)=[OH+]: O, 854.8

## C#CCC(O)(O)C1CO1

C#CCC(O)(O)C1C[OH+]1: O, 817.9

## c1snc2c1CC2

c1s[nH+]c2c1CC2: N, 896.6

## CNc1ccncc1O

CNc1cc[nH+]cc1O: N, 994.3
C[NH2+]c1ccncc1O: N, 885.9

## O=C(NCCO)c1cccc(S)c1

OCCNC(=[OH+])c1cccc(S)c1: O, 935.3
O=C(NCCO)c1cccc([SH2+])c1: S, 795.8

## O=C(O)c1cccc(-c2ccccc2)n1

O=C(O)c1cccc(-c2ccccc2)[nH+]1: N, 942.1
OC(=[OH+])c1cccc(-c2ccccc2)n1: O, 859.6